## Conformers (computed, isolated molecules, atoms numbered as in the SMILES, hydrogens last, ±0.1 kcal/mol)

### F/C=C/C=C/C=C\c1ccccc1

conformer: shape | energy above the lowest (kcal/mol)
- 1: C2-C3-C4-C5 -180°; C4-C5-C6-C7 -176°; C6-C7-C8-C9 -141° | 0.00
- 2: C2-C3-C4-C5 33°; C4-C5-C6-C7 -176°; C6-C7-C8-C9 -141° | 2.91
- 3: C2-C3-C4-C5 179°; C4-C5-C6-C7 34°; C6-C7-C8-C9 -138° | 3.82
- 4: C2-C3-C4-C5 -38°; C4-C5-C6-C7 -38°; C6-C7-C8-C9 -44° | 6.89

### F/C=C/C=C\C=C/c1ccccc1

- 1: C2-C3-C4-C5 -179°; C4-C5-C6-C7 -173°; C6-C7-C8-C9 -142° | 0.00
- 2: C2-C3-C4-C5 -38°; C4-C5-C6-C7 167°; C6-C7-C8-C9 -35° | 2.34
- 3: C2-C3-C4-C5 -175°; C4-C5-C6-C7 51°; C6-C7-C8-C9 37° | 2.82

### F/C=C/C=C\C=C\c1ccccc1

- 1: C2-C3-C4-C5 -180°; C4-C5-C6-C7 180°; C6-C7-C8-C9 -2° | 0.00
- 2: C2-C3-C4-C5 -43°; C4-C5-C6-C7 174°; C6-C7-C8-C9 -7° | 2.82
- 3: C2-C3-C4-C5 174°; C4-C5-C6-C7 -40°; C6-C7-C8-C9 168° | 3.30

### O=C(c1ccccc1)N(C(=O)n1cccn1)c1ncc[nH]1

- 1: O1-C2-C3-C4 -132°; O1-C2-N9-C10 -163°; C2-N9-C10-O11 54°; N9-C10-N12-C13 -165°; C2-N9-C17-N18 -164°; hydrogen bond N21-H···O1 2.06 Å | 0.00
- 2: O1-C2-C3-C4 -12°; O1-C2-N9-C10 -55°; C2-N9-C10-O11 156°; N9-C10-N12-C13 166°; C2-N9-C17-N18 7°; hydrogen bond N21-H···O11 2.03 Å | 0.06
- 3: O1-C2-C3-C4 -132°; O1-C2-N9-C10 -165°; C2-N9-C10-O11 -113°; N9-C10-N12-C13 -179°; C2-N9-C17-N18 -166°; hydrogen bond N21-H···O1 2.02 Å | 0.50

### COc1cc2cccc(S(C)(=O)=O)c2[nH]1

- 1: C1-O2-C3-C4 -1°; C8-C9-S10-C11 -88°; hydrogen bond N15-H···O12 2.15 Å | 0.00
- 2: C1-O2-C3-C4 -175°; C8-C9-S10-C11 -85°; hydrogen bond N15-H···O12 2.08 Å | 3.24

### CC(C)(C)N1CC[C@H](O)CC1=O

- 1: C1-C2-N5-C6 -25°; C7-C8-O9-H27 -171° | 0.00
- 2: C1-C2-N5-C6 -97°; C7-C8-O9-H27 -176° | 0.57
- 3: C1-C2-N5-C6 96°; C7-C8-O9-H27 64° | 0.86
- 4: C1-C2-N5-C6 23°; C7-C8-O9-H27 -67° | 1.12
- 5: C1-C2-N5-C6 -23°; C7-C8-O9-H27 -100° | 1.37